**Geometry and vibrations, computed (isolated molecules, Å, at the energy minimum)**

CC/C=C/c1ccc([N+](=O)[O-])cc1, C10H11NO2

Frequencies (harmonic, cm-1): 21, 53, 59, 91, 109, 158, 219, 253, 286, 304, 384, 414, 420, 475, 520, 535, 640, 674, 697, 759, 782, 835, 840, 846, 877, 885, 924, 980, 993, 995, 1032, 1045, 1098, 1121, 1134, 1156, 1201, 1235, 1276, 1317, 1324, 1346, 1347, 1379, 1385, 1415, 1444, 1490, 1507, 1514, 1535, 1580, 1645, 1649, 1705, 3029, 3040, 3077, 3117, 3124, 3139, 3145, 3187, 3201, 3235, 3235
Zero-point energy: 505 kJ/mol
Entropy at 298.15 K (vibrations below 60 cm^-1 counted as 60): 463.2 J/(mol K)
Rotational constants (GHz): 2.983, 0.289, 0.270

24
CC/C=C/c1ccc([N+](=O)[O-])cc1
C 0.4472 -0.5199 4.2146
C 1.0553 -1.2320 3.0082
C 0.8286 -0.4782 1.7379
C 0.1581 -0.9632 0.6866
C -0.1043 -0.2635 -0.5753
C -1.0060 -0.8291 -1.4831
C -1.3040 -0.2093 -2.6879
C -0.6819 0.9923 -2.9815
N -0.9886 1.6603 -4.2490
O -0.4290 2.7227 -4.4805
O -1.7866 1.1164 -4.9989
C 0.2278 1.5815 -2.1136
C 0.5133 0.9473 -0.9170
H 0.6516 -1.0676 5.1329
H -0.6324 -0.4273 4.1043
H 0.8598 0.4831 4.3225
H 2.1305 -1.3461 3.1679
H 0.6396 -2.2361 2.9142
H 1.2265 0.5315 1.7052
H -0.2527 -1.9655 0.7560
H -1.4832 -1.7679 -1.2368
H -1.9999 -0.6373 -3.3916
H 0.6975 2.5127 -2.3872
H 1.2330 1.3955 -0.2477

CC/C=C\c1ccc([N+](=O)[O-])cc1, C10H11NO2

Frequencies (harmonic, cm-1): 34, 56, 70, 89, 149, 186, 226, 253, 301, 340, 358, 421, 449, 520, 548, 572, 636, 676, 715, 745, 778, 803, 814, 853, 869, 881, 905, 987, 998, 1000, 1034, 1039, 1095, 1118, 1130, 1135, 1199, 1218, 1264, 1302, 1330, 1344, 1347, 1386, 1415, 1429, 1451, 1500, 1505, 1517, 1535, 1581, 1646, 1648, 1696, 3038, 3041, 3094, 3116, 3121, 3140, 3162, 3190, 3209, 3235, 3237
Zero-point energy: 507 kJ/mol
Entropy at 298.15 K (vibrations below 60 cm^-1 counted as 60): 455.9 J/(mol K)
Rotational constants (GHz): 1.989, 0.376, 0.326

24
CC/C=C\c1ccc([N+](=O)[O-])cc1
C 0.5279 -1.3461 -3.1985
C -0.6533 -0.7022 -2.4733
C -0.4812 0.7759 -2.3152
C -0.2577 1.4628 -1.1865
C -0.0992 0.9179 0.1713
C -0.6671 1.6085 1.2486
C -0.5457 1.1415 2.5477
C 0.1680 -0.0271 2.7643
N 0.3078 -0.5303 4.1344
O 0.9355 -1.5666 4.2966
O -0.2129 0.1161 5.0317
C 0.7668 -0.7270 1.7292
C 0.6318 -0.2455 0.4353
H 0.6782 -0.8889 -4.1761
H 1.4512 -1.2200 -2.6335
H 0.3606 -2.4118 -3.3463
H -0.8069 -1.1766 -1.5053
H -1.5598 -0.8764 -3.0570
H -0.5696 1.3552 -3.2284
H -0.2227 2.5442 -1.2531
H -1.2187 2.5194 1.0603
H -0.9872 1.6611 3.3828
H 1.3314 -1.6199 1.9455
H 1.1229 -0.7642 -0.3745

CCC/C=C\Br, C5H9Br

Frequencies (harmonic, cm-1): 29, 102, 188, 202, 282, 355, 470, 526, 675, 708, 787, 870, 912, 949, 970, 1081, 1102, 1124, 1226, 1274, 1292, 1331, 1378, 1381, 1421, 1490, 1496, 1507, 1513, 1675, 3032, 3039, 3041, 3075, 3098, 3115, 3120, 3138, 3229
Zero-point energy: 336 kJ/mol
Entropy at 298.15 K (vibrations below 60 cm^-1 counted as 60): 366.3 J/(mol K)
Rotational constants (GHz): 4.370, 1.094, 0.982

15
CCC/C=C\Br
C 0.4332 -1.6568 -0.3170
C 0.8242 -0.3635 -1.0170
C -0.1276 0.7923 -0.6953
C -0.0589 1.1911 0.7419
C -1.0052 1.0750 1.6679
Br -2.7217 0.3607 1.3409
H 0.4203 -1.5292 0.7650
H -0.5637 -1.9747 -0.6221
H 1.1311 -2.4583 -0.5539
H 1.8409 -0.0801 -0.7346
H 0.8329 -0.5164 -2.0971
H 0.1381 1.6564 -1.3077
H -1.1488 0.5120 -0.9536
H 0.8806 1.6109 1.0893
H -0.8754 1.3805 2.6933

CCC/C=C/C(=O)OC, C7H12O2

Frequencies (harmonic, cm-1): 40, 74, 81, 108, 152, 168, 217, 246, 279, 310, 343, 434, 503, 722, 729, 755, 854, 886, 912, 950, 1005, 1025, 1058, 1076, 1124, 1155, 1186, 1213, 1229, 1267, 1293, 1325, 1332, 1361, 1396, 1418, 1478, 1487, 1496, 1501, 1508, 1508, 1516, 1712, 1781, 3021, 3036, 3038, 3064, 3065, 3084, 3111, 3120, 3146, 3155, 3179, 3194
Zero-point energy: 475 kJ/mol
Entropy at 298.15 K (vibrations below 60 cm^-1 counted as 60): 428.6 J/(mol K)
Rotational constants (GHz): 6.416, 0.516, 0.498

21
CCC/C=C/C(=O)OC
C -3.0816 0.2363 -2.3898
C -1.6507 -0.0154 -1.9390
C -1.2987 0.7874 -0.6868
C 0.1064 0.5574 -0.2440
C 0.4547 0.0413 0.9362
C 1.8765 -0.1639 1.2766
O 2.8197 0.0971 0.5706
O 2.0004 -0.6941 2.5076
C 3.3515 -0.9242 2.9158
H -3.2370 1.2904 -2.6203
H -3.7881 -0.0399 -1.6070
H -3.3256 -0.3413 -3.2796
H -0.9559 0.2442 -2.7405
H -1.5056 -1.0774 -1.7329
H -1.4349 1.8507 -0.9048
H -1.9895 0.5346 0.1199
H 0.9027 0.8108 -0.9366
H -0.2779 -0.2407 1.6798
H 3.8421 -1.6085 2.2288
H 3.9043 0.0112 2.9383
H 3.2873 -1.3558 3.9077

CCC/C=C\C(=O)OC, C7H12O2

Frequencies (harmonic, cm-1): 35, 48, 92, 134, 162, 193, 220, 248, 293, 350, 398, 447, 534, 709, 738, 761, 835, 886, 897, 930, 1000, 1013, 1051, 1069, 1121, 1146, 1186, 1216, 1232, 1262, 1290, 1310, 1337, 1385, 1416, 1444, 1480, 1491, 1496, 1500, 1507, 1508, 1514, 1693, 1771, 3033, 3035, 3042, 3064, 3081, 3110, 3117, 3121, 3145, 3150, 3178, 3204
Zero-point energy: 476 kJ/mol
Entropy at 298.15 K (vibrations below 60 cm^-1 counted as 60): 422.9 J/(mol K)
Rotational constants (GHz): 3.523, 0.773, 0.665

21
CCC/C=C\C(=O)OC
C 1.3139 0.8704 -2.8244
C 0.0539 0.6528 -2.0011
C 0.0179 -0.7493 -1.3872
C -1.2346 -0.9757 -0.6022
C -1.4276 -0.7498 0.7038
C -0.3914 -0.2323 1.6170
O 0.6836 0.2261 1.3082
O -0.8061 -0.3236 2.8955
C 0.1363 0.1609 3.8553
H 1.3760 0.1509 -3.6414
H 1.3396 1.8703 -3.2547
H 2.2014 0.7484 -2.2036
H 0.0041 1.3826 -1.1924
H -0.8314 0.8023 -2.6237
H 0.0696 -1.4889 -2.1891
H 0.8919 -0.8728 -0.7518
H -2.0901 -1.3433 -1.1587
H -2.3859 -0.9590 1.1564
H 1.0575 -0.4135 3.8040
H 0.3616 1.2079 3.6696
H -0.3403 0.0357 4.8206

CCC/C=C/C(C)(C)C, C9H18

Frequencies (harmonic, cm-1): 44, 75, 83, 123, 201, 236, 244, 263, 285, 291, 309, 342, 351, 416, 438, 481, 564, 745, 776, 824, 882, 910, 945, 948, 960, 961, 1000, 1036, 1050, 1051, 1075, 1124, 1148, 1232, 1245, 1264, 1297, 1313, 1326, 1338, 1351, 1393, 1396, 1401, 1416, 1426, 1486, 1486, 1491, 1494, 1500, 1507, 1509, 1510, 1516, 1525, 1720, 3012, 3023, 3025, 3030, 3031, 3034, 3053, 3075, 3098, 3101, 3104, 3106, 3107, 3108, 3110, 3111, 3115, 3146
Zero-point energy: 656 kJ/mol
Entropy at 298.15 K (vibrations below 60 cm^-1 counted as 60): 439.9 J/(mol K)
Rotational constants (GHz): 3.633, 0.586, 0.584

27
CCC/C=C/C(C)(C)C
C -0.9234 2.6628 -3.2542
C -0.2006 1.5958 -2.4457
C -0.4627 1.7315 -0.9471
C 0.2536 0.6946 -0.1391
C -0.3574 -0.2233 0.6105
C 0.2851 -1.3062 1.4380
C 1.8062 -1.2802 1.3535
C -0.1456 -1.1169 2.8956
C -0.2278 -2.6616 0.9425
H -0.7164 2.5674 -4.3190
H -0.6178 3.6616 -2.9413
H -2.0022 2.5886 -3.1150
H -0.5154 0.6023 -2.7715
H 0.8749 1.6558 -2.6289
H -0.1454 2.7294 -0.6286
H -1.5367 1.6660 -0.7567
H 1.3371 0.7036 -0.2012
H -1.4455 -0.2097 0.6503
H 2.2053 -0.3311 1.7122
H 2.2241 -2.0763 1.9705
H 2.1484 -1.4318 0.3295
H -1.2329 -1.1315 2.9829
H 0.2127 -0.1640 3.2847
H 0.2544 -1.9175 3.5200
H -1.3166 -2.7066 0.9927
H 0.1731 -3.4691 1.5570
H 0.0716 -2.8336 -0.0915